Bond dissociation enthalpy by substituent (calculated, gas phase, 298.15 K, ±0.02 eV):

| substituent | molecule | product | bond dissociation enthalpy (eV) |
| --- | --- | --- | --- |
| methoxy | COc1ccc(Cl)cc1 | COc1c[c]c(Cl)cc1 + [H] | 4.951 |
| methylthio | CSc1ccc(Cl)cc1 | CSc1c[c]c(Cl)cc1 + [H] | 4.955 |
| aminomethyl | NCc1ccc(Cl)cc1 | NCc1c[c]c(Cl)cc1 + [H] | 4.958 |
| phenyl | Clc1ccc(-c2ccccc2)cc1 ((4-chlorophenyl)benzene) | Clc1[c]cc(-c2ccccc2)cc1 + [H] | 4.959 |
| methoxycarbonyl | COC(=O)c1ccc(Cl)cc1 | COC(=O)c1c[c]c(Cl)cc1 + [H] | 4.975 |
| fluoro | Fc1ccc(Cl)cc1 | Fc1c[c]c(Cl)cc1 + [H] | 4.976 |
| methylsulfonyl | CS(=O)(=O)c1ccc(Cl)cc1 | CS(=O)(=O)c1c[c]c(Cl)cc1 + [H] | 4.986 |
| nitro | O=[N+]([O-])c1ccc(Cl)cc1 | O=[N+]([O-])c1c[c]c(Cl)cc1 + [H] | 4.999 |